# Bond dissociation enthalpy by substituent (computed, gas phase, 298.15 K, machine-learned potential, ±0.5 kcal/mol)

| substituent | molecule | product | bond dissociation enthalpy (kcal/mol) |
| --- | --- | --- | --- |
| 4-methoxyphenyl | COc1ccc([SiH2]CC=O)cc1 | COc1ccc([SiH2][CH]C=O)cc1 + [H] | 93.3 |
| allyl | C=CC[SiH2]CC=O | C=CC[SiH2][CH]C=O + [H] | 94.7 |
| propynyl | CC#C[SiH2]CC=O | CC#C[SiH2][CH]C=O + [H] | 94.0 |
| aminomethyl | NC[SiH2]CC=O | NC[SiH2][CH]C=O + [H] | 94.0 |
| hydroxy | O=CC[SiH2]O | O=C[CH][SiH2]O + [H] | 93.3 |
| H | O=CC[SiH3] | O=C[CH][SiH3] + [H] | 93.5 |

| substituent | molecule | product | bond dissociation enthalpy (kcal/mol) |
| --- | --- | --- | --- |
| hydroxymethyl | CC(=O)OCSCCO | CC(=O)OCS[CH]CO + [H] | 96.8 |
| tert-butyl | CC(=O)OCSCC(C)(C)C | CC(=O)OCS[CH]C(C)(C)C + [H] | 94.4 |
| cyclopropyl | CC(=O)OCSCC1CC1 | CC(=O)OCS[CH]C1CC1 + [H] | 92.5 |
| methyl | CCSCOC(C)=O | C[CH]SCOC(C)=O + [H] | 92.8 |
| trifluoromethyl | CC(=O)OCSCC(F)(F)F | CC(=O)OCS[CH]C(F)(F)F + [H] | 97.7 |
| cyano | CC(=O)OCSCC#N | CC(=O)OCS[CH]C#N + [H] | 87.6 |
| isopropyl | CC(=O)OCSCC(C)C | CC(=O)OCS[CH]C(C)C + [H] | 93.5 |
| aminomethyl | CC(=O)OCSCCN | CC(=O)OCS[CH]CN + [H] | 94.7 |
| carboxy | CC(=O)OCSCC(=O)O | CC(=O)OCS[CH]C(=O)O + [H] | 87.7 |
| methoxycarbonyl | COC(=O)CSCOC(C)=O | COC(=O)[CH]SCOC(C)=O + [H] | 87.6 |
| phenyl | CC(=O)OCSCc1ccccc1 | CC(=O)OCS[CH]c1ccccc1 + [H] | 85.3 |
| methylthio | CSCSCOC(C)=O | CS[CH]SCOC(C)=O + [H] | 90.5 |
| amino | CC(=O)OCSCN | CC(=O)OCS[CH]N + [H] | 91.4 |
| chloro | CC(=O)OCSCCl | CC(=O)OCS[CH]Cl + [H] | 94.9 |
| acetamido | CC(=O)NCSCOC(C)=O | CC(=O)N[CH]SCOC(C)=O + [H] | 93.7 |
| methoxymethyl | COCCSCOC(C)=O | COC[CH]SCOC(C)=O + [H] | 94.1 |
| dimethylamino | CC(=O)OCSCN(C)C | CC(=O)OCS[CH]N(C)C + [H] | 90.9 |
| formyl | CC(=O)OCSCC=O | CC(=O)OCS[CH]C=O + [H] | 85.4 |
| fluoro | CC(=O)OCSCF | CC(=O)OCS[CH]F + [H] | 98.4 |
| mercapto | CC(=O)OCSCS | CC(=O)OCS[CH]S + [H] | 91.3 |

| substituent | molecule | product | bond dissociation enthalpy (kcal/mol) |
| --- | --- | --- | --- |
| aminomethyl | CC(C)CNc1cccc(CN)c1 | CC(C)CNc1[c]c(CN)ccc1 + [H] | 112.7 |
| cyclopropyl | CC(C)CNc1cccc(C2CC2)c1 | CC(C)CNc1[c]c(C2CC2)ccc1 + [H] | 113.0 |
| vinyl | C=Cc1cccc(NCC(C)C)c1 | C=Cc1[c]c(NCC(C)C)ccc1 + [H] | 111.9 |
| hydroxy | CC(C)CNc1cccc(O)c1 | CC(C)CNc1[c]c(O)ccc1 + [H] | 113.9 |
| amino | CC(C)CNc1cccc(N)c1 | CC(C)CNc1[c]c(N)ccc1 + [H] | 113.0 |
| dimethylamino | CC(C)CNc1cccc(N(C)C)c1 | CC(C)CNc1[c]c(N(C)C)ccc1 + [H] | 110.8 |
| bromo | CC(C)CNc1cccc(Br)c1 | CC(C)CNc1[c]c(Br)ccc1 + [H] | 113.5 |
| phenyl | CC(C)CNc1cccc(-c2ccccc2)c1 | CC(C)CNc1[c]c(-c2ccccc2)ccc1 + [H] | 112.1 |
| ethynyl | C#Cc1cccc(NCC(C)C)c1 | C#Cc1[c]c(NCC(C)C)ccc1 + [H] | 113.6 |
| chloro | CC(C)CNc1cccc(Cl)c1 | CC(C)CNc1[c]c(Cl)ccc1 + [H] | 114.1 |
| trifluoromethyl | CC(C)CNc1cccc(C(F)(F)F)c1 | CC(C)CNc1[c]c(C(F)(F)F)ccc1 + [H] | 113.7 |
| H | CC(C)CNc1ccccc1 | CC(C)CNc1[c]cccc1 + [H] | 112.3 |
| cyano | CC(C)CNc1cccc(C#N)c1 | CC(C)CNc1[c]c(C#N)ccc1 + [H] | 114.2 |
| methylsulfonyl | CC(C)CNc1cccc(S(C)(=O)=O)c1 | CC(C)CNc1[c]c(S(C)(=O)=O)ccc1 + [H] | 114.0 |
| isopropyl | CC(C)CNc1cccc(C(C)C)c1 | CC(C)CNc1[c]c(C(C)C)ccc1 + [H] | 112.1 |
| acetamido | CC(=O)Nc1cccc(NCC(C)C)c1 | CC(=O)Nc1[c]c(NCC(C)C)ccc1 + [H] | 112.1 |
| nitro | CC(C)CNc1cccc([N+](=O)[O-])c1 | CC(C)CNc1[c]c([N+](=O)[O-])ccc1 + [H] | 115.1 |
| methoxycarbonyl | COC(=O)c1cccc(NCC(C)C)c1 | COC(=O)c1[c]c(NCC(C)C)ccc1 + [H] | 113.5 |
| carboxy | CC(C)CNc1cccc(C(=O)O)c1 | CC(C)CNc1[c]c(C(=O)O)ccc1 + [H] | 114.0 |
| mercapto | CC(C)CNc1cccc(S)c1 | CC(C)CNc1[c]c(S)ccc1 + [H] | 112.6 |